## Reaction thermochemistry (computed, isolated molecules, 298.15 K, ±3 kJ/mol)

| reaction | reaction enthalpy (kJ/mol) | ΔG (kJ/mol) |
| --- | --- | --- |
| COC(=O)CC(C#N)CCO + O (water) ⇌ CO (methanol) + N#CC(CCO)CC(=O)O | 27.3 | 16.7 |